Geometry (computed, isolated molecules, Å, at the energy minimum):

O=C(N[C@@H](C1CC1)[N+](=O)[O-])c1ccccc1, C11H12N2O3

Rotational constants (GHz): 1.154, 0.280, 0.248

28
O=C(N[C@@H](C1CC1)[N+](=O)[O-])c1ccccc1
H -0.590 0.347 0.756
H -0.667 2.164 -0.393
H 2.900 0.249 2.273
C -0.638 0.543 -1.814
C -2.137 2.231 -3.440
N 0.178 -0.172 0.366
C 0.903 -0.641 2.623
H 1.765 -1.417 0.800
H -0.725 -0.858 -3.420
C 0.163 -0.408 -0.992
O 0.787 -1.333 -1.473
H -2.009 3.643 -1.827
C 2.140 0.110 3.027
C 1.905 -1.282 3.536
C -0.994 1.813 -1.362
H -0.039 -0.330 3.057
H 1.622 -1.407 4.569
H 2.501 -2.082 3.125
H 2.020 0.934 3.712
H -2.081 0.637 -4.877
N 0.008 -2.436 1.231
O 0.649 -3.448 1.446
C -1.742 2.656 -2.176
H -2.721 2.886 -4.070
C 0.804 -1.121 1.210
C -1.024 0.125 -3.086
C -1.776 0.966 -3.894
O -1.201 -2.367 1.093

C1CC[C@@H]2COC[C@@H]2C[C@@H](CCC[C@@]23CCCC[C@@H]2CCN3)C1, C21H37NO

Rotational constants (GHz): 0.428, 0.151, 0.130

60
C1CC[C@@H]2COC[C@@H]2C[C@@H](CCC[C@@]23CCCC[C@@H]2CCN3)C1
C 4.404 0.224 -0.559
C -2.357 -0.632 0.925
C 2.020 -0.785 -0.343
C -2.989 -2.468 2.567
H -0.632 -1.089 2.141
H -3.657 -1.698 4.489
N -2.697 -0.074 -0.399
H -3.857 0.667 3.813
C -3.090 -1.351 3.625
H 3.879 -1.749 0.068
C 3.466 -0.738 0.160
H 4.458 -0.037 -1.618
H -1.956 0.905 2.387
H 1.786 0.138 -3.723
H -3.440 2.528 1.470
H -2.095 -1.092 3.995
H 3.461 -0.505 1.229
C -3.722 -0.092 3.039
C 2.776 2.191 -1.073
C -2.768 1.380 -0.272
H 2.816 3.282 -1.099
H 3.511 1.593 -3.017
C -0.844 -0.844 1.096
H 5.412 0.068 -0.168
H -1.784 1.865 -0.206
H -2.037 -2.993 2.672
H 1.671 -2.891 -0.149
C 4.074 1.706 -0.421
H -4.563 1.286 0.896
C 1.702 0.409 -2.665
H 1.152 -1.561 -2.158
H -3.296 1.811 -1.121
H -2.041 -0.365 -1.111
C -0.225 -1.922 0.211
C -3.139 -1.925 1.144
C -2.845 0.465 1.923
H 4.899 2.270 -0.865
C 1.299 -1.969 0.309
H -0.445 0.414 -3.063
H 1.912 1.952 -0.454
C 0.288 0.957 -2.461
H 1.738 2.493 -4.353
O 0.313 2.327 -2.853
H -0.521 -1.775 -0.833
H -0.360 0.120 0.911
C 1.958 -0.876 -1.876
H 2.873 -1.350 -2.239
H 4.059 1.974 0.639
H -4.186 -1.702 0.935
H 1.578 -2.016 1.367
H -2.840 -2.675 0.410
C 1.640 2.644 -3.273
H -4.717 -0.322 2.650
H 1.512 0.122 -0.018
C 2.550 1.691 -2.505
H 1.818 3.694 -3.047
C -3.509 1.528 1.045
H -3.768 -3.212 2.737
H -0.625 -2.896 0.500
H -0.019 0.900 -1.412